A relaxed molecule, calculated positions (nm). Atoms in the order of the SMILES, hydrogens last

CC#C/C=C\[C@H]1C[C@H]1Oc1ccccc1

Double bond: C4=C5
Triple bond: C2#C3
Aromatic bonds: C10:C11, C10:C15, C11:C12, C12:C13, C13:C14, C14:C15

atom  x (nm)   y (nm)   z (nm)
C1    -0.3011  0.3035   0.2681
C2    -0.2177  0.2726   0.1525
C3    -0.1484  0.2474   0.0566
C4    -0.0647  0.2209   -0.0557
C5    -0.0638  0.1047   -0.1231
C6    -0.1490  -0.0102  -0.0908
C7    -0.1967  -0.1008  -0.2034
C8    -0.0941  -0.1501  -0.1087
O9    0.0336   -0.1662  -0.1623
C10   0.1384   -0.1560  -0.0749
C11   0.1253   -0.1161  0.0577
C12   0.2391   -0.1087  0.1378
C13   0.3643   -0.1403  0.0870
C14   0.3759   -0.1797  -0.0463
C15   0.2637   -0.1878  -0.1270
H16   -0.3842  0.2338   0.2759
H17   -0.3418  0.4042   0.2604
H18   -0.2432  0.2975   0.3601
H19   0.0022   0.3001   -0.0865
H20   0.0047   0.0935   -0.2062
H21   -0.2165  0.0039   -0.0075
H22   -0.1615  -0.0763  -0.3025
H23   -0.2964  -0.1414  -0.1975
H24   -0.1210  -0.2245  -0.0347
H25   0.0289   -0.0892  0.0981
H26   0.2289   -0.0773  0.2408
H27   0.4519   -0.1343  0.1500
H28   0.4728   -0.2046  -0.0871
H29   0.2705   -0.2186  -0.2304